# Calculated reaction energies (gas phase, 298.15 K, ±3 kJ/mol)

| reaction | ΔH (kJ/mol) | ΔG (kJ/mol) | log10 K |
| --- | --- | --- | --- |
| COc1cc([N+](=O)[O-])no1 + 3 [H][H] -> COc1cc(N)no1 + 2 O | -500 | -486 | 85.1 |
| CC(C)(C)CC#CCN + C -> CC#CCN + CC(C)(C)C | 12 | 7 | -1.3 |
| C=C(OC(C)=O)C1CC1 + [H][H] -> C=C(OC(C)=O)C(C)C | -157 | -123 | 21.6 |
| CC#CC1C(=O)NC(=O)C1c1ccco1 + ClCl -> CC#CC1C(=O)NC(=O)C1c1ccc(Cl)o1 + Cl | -110 | -107 | 18.7 |
| CSc1nc(Cl)co1 + O[N+](=O)[O-] -> CSc1nc(Cl)c([N+](=O)[O-])o1 + O | -87 | -82 | 14.3 |
| CSCOC(=O)NCOC(C)=O + O -> CC(=O)O + CSCOC(=O)NCO | 8 | 2 | -0.3 |
| CC#CCSCCOC + [H][H] -> CC=CCSCCOC | -170 | -129 | 22.7 |